Calculated electron affinities of radicals (gas phase, 298.15 K, ±0.5 kcal/mol)

radical: anion; electron affinity (kcal/mol)
C[N]C(=O)CB(O)O: C[N-]C(=O)CB(O)O; 73.2
CNC(=O)[CH]B(O)O: CNC(=O)[CH-]B(O)O; 54.0
CNC(=O)CB([O])O: CNC(=O)CB([O-])O; 80.5
C[N]C(=O)CC#N: C[N-]C(=O)CC#N; 74.3
CNC(=O)[CH]C#N: CNC(=O)[CH-]C#N; 60.1
C[N]C(=O)CC(=O)OO: C[N-]C(=O)CC(=O)OO; 84.0
CNC(=O)[CH]C(=O)OO: CNC(=O)[CH-]C(=O)OO; 71.6
CNC(=O)CC(=O)O[O]: CNC(=O)CC(=O)O[O-]; 67.1
C[N]C(=O)CC(C)=O: C[N-]C(=O)CC(C)=O; 69.3
CNC(=O)[CH]C(C)=O: CNC(=O)[CH-]C(C)=O; 62.9
[CH2]C(=O)CC(=O)NC: [CH2-]C(=O)CC(=O)NC; 57.4
C[N]C(=O)CC(C)C: C[N-]C(=O)CC(C)C; 61.2
CNC(=O)[CH]C(C)C: CNC(=O)[CH-]C(C)C; 32.7
C[N]C(=O)CC(F)(F)F: C[N-]C(=O)CC(F)(F)F; 70.4
CNC(=O)[CH]C(F)(F)F: CNC(=O)[CH-]C(F)(F)F; 56.8